Computed bond dissociation enthalpy by substituent (isolated molecules, 298.15 K, machine-learned potential, ±0.5 kcal/mol)

substituent: molecule | product | bond dissociation enthalpy (kcal/mol)
- formyl: NCCCCC=O | [CH2]CN + [CH2]CC=O | 89.5
- vinyl: C=CCCCCN | [CH2]CC=C + [CH2]CN | 89.3
- cyanomethyl: N#CCCCCCN | [CH2]CCC#N + [CH2]CN | 89.6
- acetyl: CC(=O)CCCCN | [CH2]CC(C)=O + [CH2]CN | 89.7
- methoxycarbonyl: COC(=O)CCCCN | [CH2]CC(=O)OC + [CH2]CN | 89.5
- amino: NCCCCN | [CH2]CN + [CH2]CN | 89.0
- fluoromethyl: NCCCCCF | [CH2]CN + [CH2]CCF | 89.2
- nitro: NCCCC[N+](=O)[O-] | [CH2]CN + [CH2]C[N+](=O)[O-] | 91.9

- carboxy: NC(=O)COC(=O)C(N)C(=O)O | N[C](C(=O)O)C(=O)OCC(N)=O + [H] | 76.6
- mercapto: NC(=O)COC(=O)C(N)S | N[C](S)C(=O)OCC(N)=O + [H] | 80.5
- fluoro: NC(=O)COC(=O)C(N)F | N[C](F)C(=O)OCC(N)=O + [H] | 87.2
- ethyl: CCC(N)C(=O)OCC(N)=O | CC[C](N)C(=O)OCC(N)=O + [H] | 78.0
- hydroxymethyl: NC(=O)COC(=O)C(N)CO | N[C](CO)C(=O)OCC(N)=O + [H] | 83.9
- dimethylamino: CN(C)C(N)C(=O)OCC(N)=O | CN(C)[C](N)C(=O)OCC(N)=O + [H] | 78.9
- H: NCC(=O)OCC(N)=O | N[CH]C(=O)OCC(N)=O + [H] | 80.1
- aminomethyl: NCC(N)C(=O)OCC(N)=O | NC[C](N)C(=O)OCC(N)=O + [H] | 82.8

- isopropyl: CC(=O)C(N)C(=O)NCC(C)C | CC(=O)C(N)C(=O)[N]CC(C)C + [H] | 111.8
- aminomethyl: CC(=O)C(N)C(=O)NCCN | CC(=O)C(N)C(=O)[N]CCN + [H] | 111.9
- dimethylamino: CC(=O)C(N)C(=O)NCN(C)C | CC(=O)C(N)C(=O)[N]CN(C)C + [H] | 111.8
- formyl: CC(=O)C(N)C(=O)NCC=O | CC(=O)C(N)C(=O)[N]CC=O + [H] | 113.3
- bromo: CC(=O)C(N)C(=O)NCBr | CC(=O)C(N)C(=O)[N]CBr + [H] | 113.8
- methylsulfonyl: CC(=O)C(N)C(=O)NCS(C)(=O)=O | CC(=O)C(N)C(=O)[N]CS(C)(=O)=O + [H] | 112.4
- tert-butyl: CC(=O)C(N)C(=O)NCC(C)(C)C | CC(=O)C(N)C(=O)[N]CC(C)(C)C + [H] | 111.6
- vinyl: C=CCNC(=O)C(N)C(C)=O | C=CC[N]C(=O)C(N)C(C)=O + [H] | 112.8